## Addition of methanol to the carbonyl group with CO by substituent, calculated (isolated molecules, 298.15 K, ±0.02 eV)

substituent: molecule; product; reaction enthalpy (eV)
H: O=C(CO)CBr; COC(O)(CO)CBr; -0.541
aminomethyl: NCC(O)C(=O)CBr; COC(O)(CBr)C(O)CN; -0.514
2-thienyl: O=C(CBr)C(O)c1cccs1; COC(O)(CBr)C(O)c1cccs1; -0.472
chloro: O=C(CBr)C(O)Cl; COC(O)(CBr)C(O)Cl; -0.471
benzyl: O=C(CBr)C(O)Cc1ccccc1; COC(O)(CBr)C(O)Cc1ccccc1; -0.419
methylthio: CSC(O)C(=O)CBr; COC(O)(CBr)C(O)SC; -0.361